Computed conformers (gas phase, atoms numbered as in the SMILES, hydrogens last, ±0.4 kJ/mol):

**CC(=O)N[C@@H](Cl)Oc1c(S[C@H](O)OC(F)(F)F)oc(O)c1N(C)C**

{"conformer": "1", "shape": "C1-C2-N4-C5 -177°; C2-N4-C5-Cl6 91°; N4-C5-O7-C8 -73°; C5-O7-C8-C9 -118°; C8-C9-S10-C11 100°", "energy_above_the_lowest_kj_per_mol": 0.0}
{"conformer": "2", "shape": "C1-C2-N4-C5 13°; C2-N4-C5-Cl6 87°; N4-C5-O7-C8 169°; C5-O7-C8-C9 -53°; C8-C9-S10-C11 112°", "energy_above_the_lowest_kj_per_mol": 2.2}
{"conformer": "3", "shape": "C1-C2-N4-C5 171°; C2-N4-C5-Cl6 167°; N4-C5-O7-C8 117°; C5-O7-C8-C9 -132°; C8-C9-S10-C11 111°; hydrogen bond O12-H···O3 1.79 Å", "energy_above_the_lowest_kj_per_mol": 4.9}
{"conformer": "4", "shape": "C1-C2-N4-C5 168°; C2-N4-C5-Cl6 156°; N4-C5-O7-C8 116°; C5-O7-C8-C9 -119°; C8-C9-S10-C11 102°", "energy_above_the_lowest_kj_per_mol": 11.8}
{"conformer": "5", "shape": "C1-C2-N4-C5 177°; C2-N4-C5-Cl6 106°; N4-C5-O7-C8 -79°; C5-O7-C8-C9 -122°; C8-C9-S10-C11 124°", "energy_above_the_lowest_kj_per_mol": 21.1}

**C=C[C@H]1CC[C@@H](c2ccc(C)cc2)CC1**

{"conformer": "1", "shape": "C1-C2-C3-C4 11°; C5-C6-C7-C8 66°; C2 on C3 axial; C7 on C6 equatorial", "energy_above_the_lowest_kj_per_mol": 0.0}
{"conformer": "2", "shape": "C1-C2-C3-C4 -133°; C5-C6-C7-C8 61°; C2 on C3 axial; C7 on C6 equatorial", "energy_above_the_lowest_kj_per_mol": 0.0}
{"conformer": "3", "shape": "C1-C2-C3-C4 119°; C5-C6-C7-C8 62°; C2 on C3 axial; C7 on C6 equatorial", "energy_above_the_lowest_kj_per_mol": 0.4}
{"conformer": "4", "shape": "C1-C2-C3-C4 118°; C5-C6-C7-C8 -5°; C2 on C3 equatorial; C7 on C6 axial", "energy_above_the_lowest_kj_per_mol": 3.9}
{"conformer": "5", "shape": "C1-C2-C3-C4 0°; C5-C6-C7-C8 -3°; C2 on C3 equatorial; C7 on C6 axial", "energy_above_the_lowest_kj_per_mol": 5.8}

**C=C[C@H]1CC[C@H](c2ccc(C)cc2)CC1**

{"conformer": "1", "shape": "C1-C2-C3-C4 118°; C5-C6-C7-C8 -63°; C2 on C3 equatorial; C7 on C6 equatorial", "energy_above_the_lowest_kj_per_mol": 0.0}
{"conformer": "2", "shape": "C1-C2-C3-C4 -124°; C5-C6-C7-C8 114°; C2 on C3 equatorial; C7 on C6 equatorial", "energy_above_the_lowest_kj_per_mol": 1.5}
{"conformer": "3", "shape": "C1-C2-C3-C4 121°; C5-C6-C7-C8 -56°", "energy_above_the_lowest_kj_per_mol": 30.2}
{"conformer": "4", "shape": "C1-C2-C3-C4 2°; C5-C6-C7-C8 111°", "energy_above_the_lowest_kj_per_mol": 32.0}
{"conformer": "5", "shape": "C1-C2-C3-C4 123°; C5-C6-C7-C8 -58°", "energy_above_the_lowest_kj_per_mol": 32.2}

**NS(=O)(=O)c1cc(F)cc(C[C@@H](O)NC(=O)Nc2n[nH]c(O)n2)c1**

{"conformer": "1", "shape": "H25-N1-S2-O3 -19°; N1-S2-C5-C6 47°; C9-C10-C11-C12 72°; C10-C11-C12-O13 -72°; C11-C12-O13-H32 -176°; hydrogen bond O13-H···O16 2.21 Å; hydrogen bond N14-H···N19 1.93 Å; hydrogen bond N20-H···O4 1.92 Å", "energy_above_the_lowest_kj_per_mol": 0.0}
{"conformer": "2", "shape": "H25-N1-S2-O3 37°; N1-S2-C5-C6 -76°; C9-C10-C11-C12 89°; C10-C11-C12-O13 -62°; C11-C12-O13-H32 -176°; hydrogen bond O13-H···O16 2.27 Å; hydrogen bond N14-H···N19 1.99 Å; hydrogen bond N20-H···O4 2.01 Å", "energy_above_the_lowest_kj_per_mol": 5.2}
{"conformer": "3", "shape": "H25-N1-S2-O3 -49°; N1-S2-C5-C6 99°; C9-C10-C11-C12 -95°; C10-C11-C12-O13 -69°; C11-C12-O13-H32 -176°; hydrogen bond O13-H···O16 2.19 Å; hydrogen bond N14-H···N19 1.93 Å", "energy_above_the_lowest_kj_per_mol": 21.9}
{"conformer": "4", "shape": "H25-N1-S2-O3 67°; N1-S2-C5-C6 143°; C9-C10-C11-C12 89°; C10-C11-C12-O13 -57°; C11-C12-O13-H32 -180°; hydrogen bond O13-H···O16 2.14 Å; hydrogen bond N14-H···N23 1.92 Å", "energy_above_the_lowest_kj_per_mol": 25.0}
{"conformer": "5", "shape": "H25-N1-S2-O3 -46°; N1-S2-C5-C6 103°; C9-C10-C11-C12 -175°; C10-C11-C12-O13 174°; C11-C12-O13-H32 179°; hydrogen bond O13-H···O16 2.13 Å; hydrogen bond N14-H···N23 1.97 Å", "energy_above_the_lowest_kj_per_mol": 31.9}

**C#CCCN(C)/C=C\c1ccncc1**

{"conformer": "1", "shape": "C2-C3-C4-N5 -61°; C3-C4-N5-C6 100°; C4-N5-C7-C8 158°; C7-C8-C9-C10 148°", "energy_above_the_lowest_kj_per_mol": 0.0}
{"conformer": "2", "shape": "C2-C3-C4-N5 58°; C3-C4-N5-C6 73°; C4-N5-C7-C8 159°; C7-C8-C9-C10 -38°", "energy_above_the_lowest_kj_per_mol": 0.0}
{"conformer": "3", "shape": "C2-C3-C4-N5 180°; C3-C4-N5-C6 82°; C4-N5-C7-C8 159°; C7-C8-C9-C10 -39°", "energy_above_the_lowest_kj_per_mol": 2.3}
{"conformer": "4", "shape": "C2-C3-C4-N5 -176°; C3-C4-N5-C6 86°; C4-N5-C7-C8 -33°; C7-C8-C9-C10 142°", "energy_above_the_lowest_kj_per_mol": 3.7}
{"conformer": "5", "shape": "C2-C3-C4-N5 179°; C3-C4-N5-C6 -82°; C4-N5-C7-C8 38°; C7-C8-C9-C10 37°", "energy_above_the_lowest_kj_per_mol": 3.8}

**NC(=O)S[C@@H]1CCS[C@@H](C#C[C@@H]2CCCCC[C@@H](CO)C2)CCN1**

{"conformer": "1", "shape": "H25-N1-C2-O3 169°; N1-C2-S4-C5 176°; C2-S4-C5-C6 -165°; C17-C18-C19-O20 -176°; C18-C19-O20-H47 60°", "energy_above_the_lowest_kj_per_mol": 0.0}
{"conformer": "2", "shape": "H25-N1-C2-O3 -9°; N1-C2-S4-C5 179°; C2-S4-C5-C6 -83°; C17-C18-C19-O20 -64°; C18-C19-O20-H47 -75°", "energy_above_the_lowest_kj_per_mol": 13.5}
{"conformer": "3", "shape": "H25-N1-C2-O3 7°; N1-C2-S4-C5 -179°; C2-S4-C5-C6 -83°; C17-C18-C19-O20 -55°; C18-C19-O20-H47 -167°", "energy_above_the_lowest_kj_per_mol": 20.1}
{"conformer": "4", "shape": "H25-N1-C2-O3 -170°; N1-C2-S4-C5 178°; C2-S4-C5-C6 -84°; C17-C18-C19-O20 -56°; C18-C19-O20-H47 66°", "energy_above_the_lowest_kj_per_mol": 21.1}
{"conformer": "5", "shape": "H25-N1-C2-O3 166°; N1-C2-S4-C5 179°; C2-S4-C5-C6 -161°; C17-C18-C19-O20 -61°; C18-C19-O20-H47 67°", "energy_above_the_lowest_kj_per_mol": 21.9}